Calculated conformers of COC/C=C\C=N\OC(F)(F)F (isolated molecules, atoms numbered as in the SMILES, hydrogens last, from a machine-learned potential, ±0.004 eV):

| conformer | shape | relative energy (eV) |
| --- | --- | --- |
| 1 | C1-O2-C3-C4 179°; O2-C3-C4-C5 0°; C4-C5-C6-N7 -179°; C6-N7-O8-C9 -180°; N7-O8-C9-F10 -180° | 0.000 |
| 2 | C1-O2-C3-C4 -74°; O2-C3-C4-C5 -22°; C4-C5-C6-N7 178°; C6-N7-O8-C9 -180°; N7-O8-C9-F10 61° | 0.029 |
| 3 | C1-O2-C3-C4 -73°; O2-C3-C4-C5 122°; C4-C5-C6-N7 -180°; C6-N7-O8-C9 179°; N7-O8-C9-F10 -62° | 0.036 |
| 4 | C1-O2-C3-C4 176°; O2-C3-C4-C5 136°; C4-C5-C6-N7 177°; C6-N7-O8-C9 -180°; N7-O8-C9-F10 -180° | 0.037 |